# Calculated proton affinities (isolated molecules, 298.15 K, machine-learned potential, ±0.5 kcal/mol)

## COCC1=CCCC1

ion formed       atom  proton affinity (kcal/mol)
C[OH+]CC1=CCCC1  O     198.5

## COCC1C=CCC1

ion formed       atom  proton affinity (kcal/mol)
C[OH+]CC1C=CCC1  O     201.6

## CP(C)C1=CCCC1

ion formed         atom  proton affinity (kcal/mol)
C[PH+](C)C1=CCCC1  P     232.1

## CS(=O)(=O)C1C=CCC1

ion formed              atom  proton affinity (kcal/mol)
CS(=O)(=[OH+])C1C=CCC1  O     198.4